Acidities (calculated, gas phase, 298.15 K, ±0.5 kcal/mol)

CC(=O)C(Br)CO

ion formed	atom	deprotonation enthalpy (kcal/mol)
[CH2-]C(=O)C(Br)CO	C	348.7
CC(=O)[C-](Br)CO	C	350.2
CC(=O)C(Br)C[O-]	O	356.6

CC(=O)Nc1ncno1

ion formed	atom	deprotonation enthalpy (kcal/mol)
CC(=O)[N-]c1ncno1	N	335.4
[CH2-]C(=O)Nc1ncno1	C	357.0

O=CC1CCCNC1

ion formed	atom	deprotonation enthalpy (kcal/mol)
O=C[C-]1CCCNC1	C	361.3
O=CC1CCC[N-]C1	N	382.5

C=CC(O)[Si](C)(C)C

ion formed	atom	deprotonation enthalpy (kcal/mol)
C=CC([O-])[Si](C)(C)C	O	366.9

N=C(N)CCO

ion formed	atom	deprotonation enthalpy (kcal/mol)
N=C([NH-])CCO	N	357.2
N=C(N)CC[O-]	O	360.5